**Computed geometry (isolated molecules, Å, at the energy minimum)**

16
C8H6O2
C -0.7041 -1.0566 -0.1952
C -1.9181 -3.3720 -0.5407
H -2.5235 0.0252 0.1688
H 2.3994 0.3418 -0.2041
C 1.3291 0.2661 -0.1175
O 1.0731 2.6493 0.3654
O 2.5096 2.6367 0.2448
C -1.4485 0.0948 0.0905
H 1.2638 -1.8345 -0.5218
C -0.8206 1.3129 0.2715
C -1.3594 -2.3137 -0.3825
C 0.6827 -0.9520 -0.2971
H -2.4117 -4.3010 -0.6808
C 0.5671 1.3878 0.1696
H 2.7470 2.9082 1.1392
H -1.3858 2.2070 0.4899
SMILES: C#Cc1ccc(OO)cc1

35
C12H22S
H 0.1489 0.8830 2.7520
H 1.1359 -1.2619 0.4173
C -2.7291 2.0160 1.5543
C 2.0836 -3.4020 -0.6642
C -0.4169 0.2776 2.0533
H 2.0535 -0.3277 -2.3560
H -1.2735 0.1785 0.1171
C 1.3229 -0.6037 -0.4225
H -1.2030 4.2492 1.4413
H 3.4485 -2.3987 -1.9609
H 1.0106 -3.4814 -0.4816
H -3.3254 1.2048 1.1332
H 2.1226 -3.9397 -3.3587
H -3.3292 2.9263 1.5300
H 2.5625 -3.0818 0.2603
S 0.9205 1.0826 -0.1645
H -0.5702 -1.3607 3.3736
H -2.4167 1.8655 -1.1528
C 2.3642 -2.4405 -1.8090
C -1.8195 2.6402 -0.6692
C 1.9003 -1.0356 -1.5467
H -2.5176 1.7723 2.5945
H 0.2937 3.5363 0.8404
H -2.4106 3.5564 -0.6428
C -1.4439 2.2239 0.7522
C -0.7967 -0.9529 2.3989
C -0.6805 0.8783 0.7114
C 1.7391 -2.9510 -3.1076
H -0.9374 2.8187 -1.2817
C -0.6162 3.3306 1.4041
H 1.9534 -2.2810 -3.9399
H 0.6557 -3.0210 -3.0022
H -1.3505 -1.5802 1.7116
H -0.3341 3.0758 2.4254
H 2.4549 -4.3962 -0.9109
SMILES: C=C[C@H](S/C=C/C(C)C)C(C)(C)C

39
C17H17N2OPS
C 2.0517 3.0137 1.4183
O -2.1214 -1.7584 -3.4805
P 0.7564 -2.4119 0.2720
H -1.3516 -1.1799 3.1725
H 1.0030 5.5930 -0.5194
C -0.6747 -2.2368 1.4281
C 0.7933 0.9470 2.0207
H -0.8352 -3.8130 -0.9857
C 0.3977 -1.0964 -1.0153
C 0.1866 -3.9136 -0.6173
H 2.9640 4.8281 0.7853
H -1.5981 -2.0580 0.8743
C -0.3588 0.2092 1.9164
H 0.3998 -1.3873 3.1000
C -0.9360 -1.1664 -1.6793
H -2.2428 2.1269 0.0509
C 1.4167 -1.1947 -2.1893
N -1.4483 0.6463 1.2156
C 0.9586 4.6482 0.0029
C 0.8934 2.2005 1.3727
C 2.0783 4.2096 0.7475
H -1.0376 4.2040 -0.6215
S 0.6319 -2.0136 -3.6458
C -0.4871 -1.1642 2.5060
H 0.5630 -0.1424 -0.5144
H -0.7764 -3.2122 1.9100
C -0.1749 3.8794 -0.0549
H 2.9093 2.6789 1.9862
C -0.9104 -1.6359 -2.9503
H 1.6359 0.5611 2.5798
H 0.8454 -4.1236 -1.4582
H 0.2361 -4.7571 0.0708
H 2.3071 -1.7631 -1.9249
H 1.7171 -0.1997 -2.5098
C -1.3685 1.8060 0.6092
C -2.3245 -0.9986 -1.4469
C -0.2249 2.6432 0.6309
N -3.0475 -1.3361 -2.4906
H -2.8267 -0.6321 -0.5659
SMILES: C[P@](CCc1cc2ccccc2cn1)[C@H]1CSc2oncc21

39
C17H17N2OPS
H 2.9367 -1.4660 -1.7661
H -2.7562 3.2757 3.4571
H 1.3897 -4.2886 -3.1413
C 0.6875 4.3712 2.0252
C -0.0356 5.2189 2.8254
H -1.6588 -1.7268 0.5733
C -1.6033 -4.1486 -1.5606
C -1.0692 2.6969 2.2400
H -0.8662 -0.3238 -1.3759
C 0.8634 2.1564 0.8926
C 0.2021 -0.2208 -1.5781
C -1.5444 1.4021 1.9133
C -0.8608 -3.1808 -0.9716
H -2.5003 1.0769 2.3112
C 0.1821 3.0863 1.7129
H 1.6466 4.6728 1.6259
H 2.8914 -2.2904 -3.3332
P 0.6459 -1.6116 -2.7070
C -1.2893 4.8274 3.3488
C 0.3066 0.9298 0.6373
N -0.9018 0.5498 1.1524
H 1.8247 2.4169 0.4683
H 1.9964 0.1983 -0.4349
H 1.2246 -5.1096 -1.5781
C -1.7981 3.5869 3.0622
C -1.7905 -2.5691 -0.0923
C 0.7652 -4.3926 -2.2557
S -0.8469 -5.1066 -2.7928
C 2.4805 -1.4619 -2.7566
H 0.9657 -1.0410 0.2756
N -2.9705 -3.1428 -0.1501
O -2.8519 -4.1800 -1.1163
H -1.8427 5.5119 3.9753
H 0.3097 0.6989 -2.1591
H 0.3540 6.1991 3.0613
H 2.7532 -0.5404 -3.2707
C 0.5211 -3.0461 -1.5215
C 0.9599 -0.0862 -0.2535
H 1.2794 -2.9425 -0.7428
SMILES: C[P@](CCc1cc2ccccc2cn1)[C@@H]1CSc2oncc21

16
C4H8O2S2
C -0.6323 2.6175 -0.3129
H -1.8099 -0.9878 -0.8245
S -0.1784 0.7223 1.9082
H -1.1984 2.9935 0.5359
H -0.8960 3.1377 -1.2259
C -0.7320 0.3740 0.4101
O 0.9723 -0.7029 -1.8714
H 2.4422 -2.3503 -0.0084
C -1.0155 -1.0060 -0.0803
H 0.4309 2.7047 -0.1049
S 0.4147 -1.7394 -0.9782
H 1.1095 -2.5314 1.1674
H 1.7700 -0.9060 0.8037
C 1.5464 -1.8915 0.4030
O -0.9639 1.2474 -0.5563
H -1.2597 -1.6819 0.7345
SMILES: COC(=S)C[S@](C)=O

28
C7H8N10O2S
H 3.6104 -0.4917 -1.9587
C -0.3059 1.3229 -0.5119
N -1.5342 1.7406 0.0095
N -3.8755 2.9558 0.8028
N 3.0794 -1.7913 -0.5004
H 1.9514 -2.7361 1.6636
H -1.8001 2.6975 -0.1743
C 1.2909 -1.9968 1.2236
H 4.3517 -3.1374 -0.4021
O 3.5732 -2.9329 0.1212
N -5.0804 3.3507 1.2778
N 0.0155 -2.6173 0.8999
N -5.8017 2.4178 1.7801
O -2.4219 -0.2816 0.6764
C -2.4824 0.9221 0.5371
C -3.7044 1.6686 0.9631
C 1.9384 0.6115 -1.6266
H 3.4211 0.9444 -2.9458
N 3.0474 0.2612 -2.3126
N 0.2657 0.2427 0.0056
H -0.6600 -1.9156 0.6218
H 1.1078 -1.2227 1.9659
H 0.1152 -3.2875 0.1504
C 1.9988 -1.3568 0.0487
N 0.1911 2.1019 -1.4597
N 1.3440 1.7479 -2.0068
S -5.0332 0.9342 1.7022
C 1.3979 -0.1521 -0.5507
SMILES: NC/C(=N\O)c1nc(NC(=O)c2nnns2)nnc1N